A distorted molecule: computed positions (Å), relaxed positions (Å), forces (eV/Å, ±0.009) and work on the way back, half of force times distance (eV); atoms in the order of the SMILES, hydrogens last

# SCc1ccco1

atom x y z x0 y0 z0 Fx Fy Fz work
S1 -0.59 2.71 0.08 -0.55 2.79 0.16 -0.31 0.26 -0.11 0.00
C2 -0.61 1.18 1.06 -0.56 1.22 1.09 -5.97 -0.16 -3.31 -0.20
C3 -0.23 0.03 0.36 -0.17 0.05 0.29 7.62 6.52 0.91 0.26
C4 -0.70 -0.97 -0.14 -0.84 -1.01 -0.21 -10.84 -8.60 -2.71 1.03
C5 0.03 -1.85 -0.93 0.11 -1.80 -0.94 7.28 -0.19 -1.56 0.29
C6 1.38 -1.13 -0.78 1.29 -1.15 -0.82 -0.10 -0.85 -2.00 0.05
O7 1.29 0.05 -0.16 1.15 -0.01 -0.08 -3.23 -0.98 1.58 0.32
H8 0.73 2.68 -0.12 0.75 2.75 -0.16 0.04 -0.02 -0.03 0.00
H9 -1.68 0.96 1.45 -1.59 1.10 1.43 1.73 0.78 -0.59 0.14
H10 0.00 1.29 1.79 0.08 1.33 1.97 4.06 1.14 5.69 0.70
H11 -1.97 -1.14 0.06 -1.89 -1.21 -0.08 3.85 0.35 -0.59 0.18
H12 0.04 -2.84 -1.59 -0.06 -2.72 -1.47 -0.86 2.49 2.04 0.31
H13 2.53 -1.18 -1.18 2.28 -1.34 -1.18 -3.26 -0.73 0.67 0.47

Sum of the work: 3.55 eV. Energy above the relaxed shape: 3.96 eV